Computed isomers (isolated molecules, 298.15 K):

C10H14O2 (±0.01 eV):

isomer,ΔH relative to the lowest isomer listed (eV)
C=CO[C@@H](/C=C/C(=C)C)[C@H]1CO1,0.000
C=CO[C@@H](/C=C/C(=C)C)[C@@H]1CO1,0.004
C=CO[C@@H](/C=C\C(=C)C)[C@@H]1CO1,0.186
C=CO[C@@H](/C=C\C(=C)C)[C@H]1CO1,0.220

C16H14ClN (±0.03 eV):

isomer,ΔH relative to the lowest isomer listed (eV)
Cc1ccc([C@@H](Cl)Cc2ccc(C#N)cc2)cc1,0.000
N#Cc1ccc([C@@H](Cl)CCc2ccccc2)cc1,0.106
Cc1ccc(C[C@@H](C#N)c2ccc(Cl)cc2)cc1,0.119
Nc1ccc([C@@H]2C=C(c3ccc(Cl)cc3)C2)cc1,1.189
Nc1ccc([C@@H]2[C@@H]3[C@H](c4ccc(Cl)cc4)[C@H]23)cc1,2.102

C12H8F3NO (±0.012 eV):

isomer,ΔH relative to the lowest isomer listed (eV)
C=C(/C=C/c1ccc(C#N)cc1)OC(F)(F)F,0.000
C=C(/C=C\c1ccc(C#N)cc1)OC(F)(F)F,0.219

C16H15N5O3 (±0.04 eV):

isomer,ΔH relative to the lowest isomer listed (eV)
COc1nc(CCO)ncc1NC(=O)c1cccc2nccnc12,0.000
COC(=O)c1ccccc1C(=O)Nc1cc(NN)c2[nH]cnc2c1,0.346
C#C[C@@H](C)Oc1cccc(NC(=O)Nc2nnccc2C(C)=O)n1,2.340
C#Cc1nn(C(N)=O)nc1N[C@@]1(OC(=O)c2ccccc2)C[C@H]1C,2.671
C(=N\[C@@H]1C[C@H](Cc2nnon2)OCO1)/c1cnc2ccccc2c1,3.463

C9H17NO (±0.009 eV):

isomer,ΔH relative to the lowest isomer listed (eV)
C1C[C@@H]2CCOCNC[C@H]2C1,0.000
C1C[C@@H]2CCOCNC[C@@H]2C1,0.089

C11H10ClN3O2 (±0.012 eV):

isomer,ΔH relative to the lowest isomer listed (eV)
ONc1ccc(/C=N/c2cc(Cl)c[nH]2)cc1O,0.000
ONc1ccc(/C=N\c2cc(Cl)c[nH]2)cc1O,0.294

C15H22N2 (±0.012 eV):

isomer,ΔH relative to the lowest isomer listed (eV)
c1cc(C[C@@H]2CC[C@H]3CCCC[C@@H]3C2)cnn1,0.000
c1cc(C[C@@H]2CC[C@@H]3CCCC[C@H]3C2)cnn1,0.064
c1cc(C[C@@H]2CC[C@H]3CCCC[C@H]3C2)cnn1,0.122
c1cc(C[C@@H]2CC[C@@H]3CCCC[C@@H]3C2)cnn1,0.373

C10H14NOP (±0.01 eV):

isomer,ΔH relative to the lowest isomer listed (eV)
CP(C)[C@@H](O)/C=C/c1ccncc1,0.000
CP(C)[C@@H](O)/C=C\c1ccncc1,0.094